Distorted molecules, calculated positions (Å), relaxed positions (Å), forces (kcal/mol/Å, ±0.2) and work on the way back, half of force times distance (kcal/mol). Atoms in the order of the SMILES, hydrogens last

## NC(=O)[C@@H]1O[C@@H]1O

atom x y z x0 y0 z0 Fx Fy Fz work
N1 -1.148 -1.381 0.043 -1.169 -1.383 0.029 -7.1 -18.1 -22.7 0.3
C2 -0.618 -0.590 0.969 -0.637 -0.578 0.970 -10.4 15.7 4.8 0.2
O3 -0.481 -0.858 2.143 -0.489 -0.870 2.140 4.8 -3.7 6.4 0.0
C4 -0.278 0.779 0.475 -0.246 0.794 0.492 24.4 30.9 -6.5 0.6
O5 -0.505 1.148 -0.920 -0.454 1.107 -0.901 25.8 -19.4 19.1 1.2
C6 0.886 0.923 -0.436 0.873 0.968 -0.423 -43.6 25.9 8.6 0.9
O7 1.562 -0.160 -0.862 1.566 -0.147 -0.819 -32.2 -25.8 41.8 0.7
H8 -1.334 -2.338 0.270 -1.342 -2.342 0.267 0.1 -2.3 2.0 0.0
H9 -1.120 -1.110 -0.930 -1.138 -1.098 -0.932 0.0 1.3 7.1 0.0
H10 -0.472 1.593 1.211 -0.492 1.581 1.191 3.4 -19.2 -14.7 0.2
H11 1.431 1.856 -0.424 1.440 1.891 -0.419 2.6 0.6 0.0 0.0
H12 2.074 0.061 -1.590 2.090 0.074 -1.593 32.2 14.0 -45.9 0.4

Sum of the work: 4.5 kcal/mol. Energy above the relaxed shape: 4.5 kcal/mol

## C=C/C=C(\C)C(C)=O

atom x y z x0 y0 z0 Fx Fy Fz work
C1 -2.977 -0.981 -0.373 -2.939 -0.924 -0.287 157.1 53.3 29.8 5.8
C2 -2.111 0.023 0.122 -2.002 -0.022 0.038 94.9 -269.4 -114.9 16.1
C3 -0.627 -0.367 -0.036 -0.584 -0.295 -0.100 73.3 18.0 -39.3 3.5
C4 0.610 0.477 0.180 0.431 0.541 0.201 -317.0 52.2 50.6 30.6
C5 0.168 1.886 0.807 0.276 1.927 0.744 440.2 -103.5 -29.0 22.6
C6 1.834 0.135 -0.040 1.839 0.102 -0.002 226.4 22.9 38.4 0.9
C7 2.133 -1.191 -0.537 2.135 -1.274 -0.550 -49.3 -23.4 70.2 0.5
O8 2.854 0.889 0.427 2.749 0.862 0.276 -86.9 -56.2 -47.3 8.9
H9 -3.916 -0.903 -0.205 -3.991 -0.707 -0.178 -144.6 17.3 14.9 7.3
H10 -2.637 -1.935 -0.693 -2.666 -1.899 -0.668 13.5 -8.9 -7.6 -0.5
H11 -2.372 0.855 0.427 -2.310 0.943 0.416 -59.1 178.5 71.4 5.6
H12 -0.353 -1.344 -0.662 -0.346 -1.280 -0.484 -28.6 43.9 38.5 4.7
H13 0.825 2.526 -0.050 0.765 2.644 0.085 -36.3 -17.4 68.8 4.7
H14 0.640 1.885 1.839 0.775 2.009 1.709 -14.8 17.3 -32.3 2.2
H15 -0.654 2.132 0.733 -0.765 2.209 0.860 -337.3 84.2 -25.3 20.4
H16 3.095 -1.377 -0.609 3.212 -1.389 -0.615 115.1 -10.3 14.7 6.8
H17 1.907 -1.420 -1.473 1.696 -1.398 -1.540 -49.7 -10.1 -98.3 8.4
H18 1.690 -1.987 0.088 1.724 -2.049 0.096 3.1 11.4 -3.2 -0.3

Sum of the work: 148.1 kcal/mol. Energy above the relaxed shape: 141.6 kcal/mol